**Isomers, calculated (gas phase, 298.15 K)**

**C7H10ClNS (±0.8 kJ/mol)**

isomer: relative enthalpy (kJ/mol)
CC[C@H]1CS[C@H](Cl)[C@H]1C#N: 0
CC[C@H]1CS[C@H](Cl)[C@@H]1C#N: 3
CC[C@H]1CS[C@@H](Cl)[C@@H]1C#N: 6
CC[C@H]1CS[C@@H](Cl)[C@H]1C#N: 12

**C7H10N2O (±0.8 kJ/mol)**

CC(=O)N/C=C\CCC#N: 0
CC(=O)N/C=C/CCC#N: 3

**C5H5FO3 (±0.8 kJ/mol)**

O=C[C@H]1C(=O)OC[C@@H]1F: 0
O=C[C@H]1C(=O)OC[C@H]1F: 8

**C9H12OS (±0.9 kJ/mol)**

C=CC[C@H](C=C)S/C=C/C=O: 0
C=CC[C@H](C=C)S/C=C\C=O: 8

**C8H9NOS (±0.9 kJ/mol)**

C[S@](=O)/C=C/C=C/C=C/C#N: 0
C[S@](=O)/C=C/C=C/C=C\C#N: 0
C[S@](=O)/C=C/C=C\C=C\C#N: 7
C[S@](=O)\C=C/C=C/C=C/C#N: 9

**C5H7FO (±0.7 kJ/mol)**

C=COC/C=C/F: 0
C=COC/C=C\F: 0

**C11H19F4N3O3 (±1.3 kJ/mol)**

CCO[C@H](C)[C@]1(F)N[C@H](N)[C@@H](C(N)=O)C[C@@H]1OC(F)(F)F: 0
CCO[C@H](C)[C@]1(F)N[C@@H](N)[C@@H](C(N)=O)C[C@@H]1OC(F)(F)F: 18
CCO[C@H](C)[C@]1(F)N[C@@H](N)[C@@H](C(N)=O)C[C@H]1OC(F)(F)F: 25
CCO[C@H](C)[C@]1(F)N[C@@H](N)[C@H](C(N)=O)C[C@H]1OC(F)(F)F: 26

**C9H11NO2 (±2 kJ/mol)**

CC(=O)Nc1ccccc1CO: 0
CN(C)c1ccccc1C(=O)O: 22
CC(=O)Oc1ccccc1CN: 23
COC(=O)c1ccccc1CN: 31
CC(C)c1ccccc1[N+](=O)[O-]: 292